## Computed geometry (gas phase, Å, at the energy minimum)

42
C12H25N3OS
H -0.73 -1.86 0.29
H -2.17 -2.01 -1.68
H 1.32 2.62 -0.96
H 1.74 -2.82 0.24
H 1.61 -0.74 1.24
H 1.02 -2.16 -1.23
N -0.35 2.76 0.34
C -1.67 -1.07 -1.46
H 0.72 3.72 1.83
H -2.34 -0.27 -1.78
C -0.46 0.23 0.36
H -4.32 0.14 1.38
H 3.49 0.61 0.67
H -2.20 -0.94 1.97
H -0.26 2.37 2.39
C -1.33 -0.98 0.02
H 3.63 -3.08 -1.20
H -3.89 0.12 -0.32
C -2.56 -1.02 0.94
S -2.68 1.75 1.00
H -1.37 1.61 -1.02
C 3.13 -0.03 -0.13
O 0.77 0.23 -0.36
H -0.76 -1.00 -2.06
H -4.07 -2.33 1.37
C 0.46 3.25 -0.75
H 1.27 2.06 1.54
H 3.14 -1.70 -2.19
C 0.39 2.71 1.59
C -1.13 1.57 0.04
H -0.15 3.32 -1.65
H 4.88 -0.96 -0.70
C -3.48 0.17 0.69
C 3.20 -2.08 -1.17
C 1.82 -2.04 -0.51
H -2.71 -3.05 0.85
H 3.03 0.56 -1.05
N -3.31 -2.25 0.70
H 0.80 4.25 -0.51
H -0.24 0.21 1.43
N 3.98 -1.20 -0.30
C 1.76 -0.64 0.16
SMILES: C[C@H]1[C@@H](O[C@H]2CCNC2)[C@H](N(C)C)SC[C@H]1N

38
C11H18BN3O4Si
H 2.59 -1.02 0.77
N 0.99 -3.58 1.29
H -2.00 0.96 -1.39
H 0.47 -1.53 -1.48
H 1.81 -3.62 2.95
H 1.70 0.29 1.54
H -3.28 3.58 1.14
N -1.46 0.45 0.38
C -0.71 -0.62 0.07
C -0.62 -1.72 0.95
H 3.69 0.78 -2.25
C 2.81 0.14 -2.32
Si 1.62 0.51 -0.93
C 0.16 -2.91 0.57
B -0.74 0.02 -2.45
H 3.14 -0.90 -2.28
H 0.05 -3.31 -0.42
H 0.45 2.53 -0.11
C -2.07 -0.55 2.47
H -2.14 2.64 0.21
O -0.28 -0.30 -3.70
O -1.82 0.83 -2.33
C 1.15 2.31 -0.93
N -2.79 2.72 0.97
C -2.11 0.48 1.55
C 0.05 -0.56 -1.21
H -0.82 0.11 -4.38
C -1.31 -1.66 2.16
O -3.63 1.76 2.85
H 3.30 0.59 0.86
H -1.25 -2.50 2.85
H -2.63 -0.46 3.39
H 2.34 0.30 -3.29
C -2.92 1.71 1.86
H 0.68 2.61 -1.86
C 2.37 0.04 0.71
O 1.15 -3.04 2.57
H 2.03 2.94 -0.78
SMILES: C[Si](C)(C)[C@H](B(O)O)c1nc(C(N)=O)ccc1/C=N\O